**Calculated bond strengths (isolated molecules, 298.15 K, some bonds left out, from a machine-learned potential, ±2 kJ/mol)**

O=C(OCCc1ccccc1)C(O)Cl:

bond	radicals formed	bond dissociation enthalpy (kJ/mol)
C-Cl	O=C([CH]O)OCCc1ccccc1 + chlorine atom ([Cl])	292
C-C	[CH2]OC(=O)C(O)Cl + benzyl radical ([CH2]c1ccccc1)	332
C-H	O=C(OCCc1ccccc1)[C](O)Cl + hydrogen atom ([H])	365
C-C	O=[C]OCCc1ccccc1 + O[CH]Cl	369
C-O	O=C([CH]Cl)OCCc1ccccc1 + hydroxyl radical ([OH])	382
C-H	O=C(OC[CH]c1ccccc1)C(O)Cl + hydrogen atom ([H])	382
C-H	O=C(O[CH]Cc1ccccc1)C(O)Cl + hydrogen atom ([H])	415
C-O	O=[C]C(O)Cl + [O]CCc1ccccc1	432
C-C	[CH2]COC(=O)C(O)Cl + phenyl radical ([c]1ccccc1)	436
O-H	[O]C(Cl)C(=O)OCCc1ccccc1 + hydrogen atom ([H])	464
C-H	O=C(OCCc1[c]cccc1)C(O)Cl + hydrogen atom ([H])	470
C-H	O=C(OCCc1c[c]ccc1)C(O)Cl + hydrogen atom ([H])	472
C-H	O=C(OCCc1cc[c]cc1)C(O)Cl + hydrogen atom ([H])	473

O=C(OCCc1ccccc1)C(O)O:

bond	radicals formed	bond dissociation enthalpy (kJ/mol)
C-C	[CH2]OC(=O)C(O)O + benzyl radical ([CH2]c1ccccc1)	330
C-H	O=C(OCCc1ccccc1)[C](O)O + hydrogen atom ([H])	344
C-O	O=C([CH]O)OCCc1ccccc1 + hydroxyl radical ([OH])	356
C-H	O=C(OC[CH]c1ccccc1)C(O)O + hydrogen atom ([H])	376
C-C	O=[C]OCCc1ccccc1 + O[CH]O	380
C-H	O=C(O[CH]Cc1ccccc1)C(O)O + hydrogen atom ([H])	417
C-O	O=[C]C(O)O + [O]CCc1ccccc1	427
C-C	[CH2]COC(=O)C(O)O + phenyl radical ([c]1ccccc1)	436
O-H	[O]C(O)C(=O)OCCc1ccccc1 + hydrogen atom ([H])	445
C-H	O=C(OCCc1[c]cccc1)C(O)O + hydrogen atom ([H])	471
C-H	O=C(OCCc1c[c]ccc1)C(O)O + hydrogen atom ([H])	472
C-H	O=C(OCCc1cc[c]cc1)C(O)O + hydrogen atom ([H])	473

O=C(OCCc1ccccc1)C(O)S:

bond	radicals formed	bond dissociation enthalpy (kJ/mol)
C-S	O=C([CH]O)OCCc1ccccc1 + sulfanyl radical ([SH])	247
C-C	[CH2]OC(=O)C(O)S + benzyl radical ([CH2]c1ccccc1)	329
C-O	O=C([CH]S)OCCc1ccccc1 + hydroxyl radical ([OH])	336
C-H	O=C(OCCc1ccccc1)[C](O)S + hydrogen atom ([H])	347
C-C	O=[C]OCCc1ccccc1 + O[CH]S	357
S-H	O=C(OCCc1ccccc1)C(O)[S] + hydrogen atom ([H])	370
C-H	O=C(OC[CH]c1ccccc1)C(O)S + hydrogen atom ([H])	373
C-H	O=C(O[CH]Cc1ccccc1)C(O)S + hydrogen atom ([H])	415
C-O	O=[C]C(O)S + [O]CCc1ccccc1	425
C-C	[CH2]COC(=O)C(O)S + phenyl radical ([c]1ccccc1)	434
O-H	[O]C(S)C(=O)OCCc1ccccc1 + hydrogen atom ([H])	442
C-H	O=C(OCCc1cc[c]cc1)C(O)S + hydrogen atom ([H])	471
C-H	O=C(OCCc1c[c]ccc1)C(O)S + hydrogen atom ([H])	471
C-H	O=C(OCCc1[c]cccc1)C(O)S + hydrogen atom ([H])	472

O=C(OCCc1ccccc1)C(O)[N+](=O)[O-]:

bond	radicals formed	bond dissociation enthalpy (kJ/mol)
C-N	O=C([CH]O)OCCc1ccccc1 + O=[N+][O-]	189
C-C	O=[C]OCCc1ccccc1 + O=[N+]([O-])[CH]O	327
C-C	[CH2]OC(=O)C(O)[N+](=O)[O-] + benzyl radical ([CH2]c1ccccc1)	339
C-H	O=C(OC[CH]c1ccccc1)C(O)[N+](=O)[O-] + hydrogen atom ([H])	380
C-H	O=C(OCCc1ccccc1)[C](O)[N+](=O)[O-] + hydrogen atom ([H])	383
C-O	[O]C(=O)C(O)[N+](=O)[O-] + [CH2]Cc1ccccc1	408
C-O	O=C([CH][N+](=O)[O-])OCCc1ccccc1 + hydroxyl radical ([OH])	413
C-H	O=C(O[CH]Cc1ccccc1)C(O)[N+](=O)[O-] + hydrogen atom ([H])	419
C-O	O=[C]C(O)[N+](=O)[O-] + [O]CCc1ccccc1	438
C-C	[CH2]COC(=O)C(O)[N+](=O)[O-] + phenyl radical ([c]1ccccc1)	441
O-H	[O]C(C(=O)OCCc1ccccc1)[N+](=O)[O-] + hydrogen atom ([H])	470
C-H	O=C(OCCc1[c]cccc1)C(O)[N+](=O)[O-] + hydrogen atom ([H])	471
C-H	O=C(OCCc1c[c]ccc1)C(O)[N+](=O)[O-] + hydrogen atom ([H])	471
C-H	O=C(OCCc1cc[c]cc1)C(O)[N+](=O)[O-] + hydrogen atom ([H])	473